Reaction enthalpies from bond strengths (computed, gas phase, 298.15 K, bond dissociation enthalpies in kJ/mol, ±2 kJ/mol)

O=CCC(=O)NC[N+](=O)[O-] + hydrogen peroxide (OO) -> O=[N+]([O-])CO + O=CCC(=O)NO: ΔH -83 kJ/mol
  broken: C-N in O=CCC(=O)NC[N+](=O)[O-] 414, O-O in hydrogen peroxide (OO) 210
  formed: C-O in O=[N+]([O-])CO 404, N-O in O=CCC(=O)NO 303